## Calculated isomers (isolated molecules, 298.15 K, from a machine-learned potential, ±0.3 kcal/mol)

### C10H16O2

isomer: ΔH relative to the lowest isomer listed (kcal/mol)
CC(=O)[C@H]1CO[C@@H]2CCC[C@@H]2C1: 0.0
CC(=O)[C@H]1CO[C@H]2CCC[C@@H]2C1: 1.7
CC(=O)[C@H]1CO[C@@H]2CCC[C@H]2C1: 1.9
CC(=O)[C@H]1CO[C@H]2CCC[C@H]2C1: 3.1

### C9H18BBrClN5O3

NN[C@H]1C[C@]2(N)[C@@H](CC[C@]2(Br)C(N)=O)N[C@]1(Cl)B(O)O: 0.0
NN[C@H]1C[C@]2(N)[C@H](CC[C@]2(Br)C(N)=O)N[C@]1(Cl)B(O)O: 0.1
NN[C@H]1C[C@]2(N)[C@@H](CC[C@@]2(Br)C(N)=O)N[C@@]1(Cl)B(O)O: 0.3
NN[C@H]1C[C@]2(N)[C@H](CC[C@@]2(Br)C(N)=O)N[C@]1(Cl)B(O)O: 6.4